## Deprotonation enthalpies (calculated, gas phase, 298.15 K, from a machine-learned potential, ±2 kJ/mol)

### CC(=O)NCC(=O)C(=O)CC(=O)O

ion formed: atom, deprotonation enthalpy (kJ/mol)
- CC(=O)NCC(=O)C(=O)[CH-]C(=O)O: C, 1319.0
- CC(=O)NCC(=O)C(=O)CC(=O)[O-]: O, 1333.1
- CC(=O)N[CH-]C(=O)C(=O)CC(=O)O: C, 1398.8

### C[Si](C)(C)CCC#N

- C[Si](C)(C)C[CH-]C#N: C, 1556.9

### CS(=O)c1cc[nH]c(=O)c1

- CS(=O)c1cc[n-]c(=O)c1: N, 1412.9
- [CH2-]S(=O)c1cc[nH]c(=O)c1: C, 1519.0